## Conformers of C=C(CO/C=C/C(C)C)c1ccc(C)cc1, calculated (isolated molecules, atoms numbered as in the SMILES, hydrogens last, from a machine-learned potential, ±0.1 kcal/mol)

{"conformer": "1", "shape": "C1-C2-C3-O4 2°; C2-C3-O4-C5 179°; C3-O4-C5-C6 0°; C5-C6-C7-C8 117°; C1-C2-C10-C11 142°", "relative_energy_kcal_per_mol": 0.00}
{"conformer": "2", "shape": "C1-C2-C3-O4 13°; C2-C3-O4-C5 79°; C3-O4-C5-C6 -6°; C5-C6-C7-C8 117°; C1-C2-C10-C11 149°", "relative_energy_kcal_per_mol": 0.23}
{"conformer": "3", "shape": "C1-C2-C3-O4 126°; C2-C3-O4-C5 178°; C3-O4-C5-C6 0°; C5-C6-C7-C8 0°; C1-C2-C10-C11 -27°", "relative_energy_kcal_per_mol": 0.59}
{"conformer": "4", "shape": "C1-C2-C3-O4 0°; C2-C3-O4-C5 -180°; C3-O4-C5-C6 2°; C5-C6-C7-C8 0°; C1-C2-C10-C11 38°", "relative_energy_kcal_per_mol": 0.63}
{"conformer": "5", "shape": "C1-C2-C3-O4 142°; C2-C3-O4-C5 -70°; C3-O4-C5-C6 -3°; C5-C6-C7-C8 -3°; C1-C2-C10-C11 147°", "relative_energy_kcal_per_mol": 0.85}